Conformers (computed, isolated molecules, atoms numbered as in the SMILES, hydrogens last, from a machine-learned potential, ±0.1 kcal/mol)

**CN(N)c1nn(C(=O)O)c(OC[C@@H](Br)/C=C\N)c1O**

conformer: shape | energy above the lowest (kcal/mol)
- 1: C1-N2-N3-H23 -90°; C1-N2-C4-N5 -7°; N5-N6-C7-O8 -178°; N6-C7-O9-H25 -1°; N6-C10-O11-C12 63°; hydrogen bond O9-H···N5 1.92 Å | 0.00
- 2: C1-N2-N3-H23 151°; C1-N2-C4-N5 -8°; N5-N6-C7-O8 176°; N6-C7-O9-H25 1°; N6-C10-O11-C12 75°; hydrogen bond O9-H···N5 1.93 Å | 1.30
- 3: C1-N2-N3-H23 44°; C1-N2-C4-N5 16°; N5-N6-C7-O8 1°; N6-C7-O9-H25 -2°; N6-C10-O11-C12 137° | 3.92
- 4: C1-N2-N3-H23 152°; C1-N2-C4-N5 -8°; N5-N6-C7-O8 -176°; N6-C7-O9-H25 -1°; N6-C10-O11-C12 -67°; hydrogen bond O9-H···N5 1.92 Å | 3.94
- 5: C1-N2-N3-H23 72°; C1-N2-C4-N5 -15°; N5-N6-C7-O8 172°; N6-C7-O9-H25 180°; N6-C10-O11-C12 -142°; hydrogen bond N17-H···O8 2.12 Å | 4.05

**COC[C@@H](C)C(=O)OC**

- 1: C1-O2-C3-C4 173°; O2-C3-C4-C5 176°; C3-C4-C6-O7 -50°; C4-C6-O8-C9 179° | 0.00
- 2: C1-O2-C3-C4 -179°; O2-C3-C4-C5 64°; C3-C4-C6-O7 -20°; C4-C6-O8-C9 178° | 0.38
- 3: C1-O2-C3-C4 -177°; O2-C3-C4-C5 -65°; C3-C4-C6-O7 -127°; C4-C6-O8-C9 -179° | 0.41
- 4: C1-O2-C3-C4 -175°; O2-C3-C4-C5 -61°; C3-C4-C6-O7 53°; C4-C6-O8-C9 180° | 0.87
- 5: C1-O2-C3-C4 -179°; O2-C3-C4-C5 66°; C3-C4-C6-O7 145°; C4-C6-O8-C9 -178° | 1.27

**COC(=O)[C@@H](c1ccccc1)[C@@H]1CO1**

- 1: C1-O2-C3-O4 1°; O2-C3-C5-C6 95°; C3-C5-C6-C7 -128°; C3-C5-C12-C13 147° | 0.00
- 2: C1-O2-C3-O4 1°; O2-C3-C5-C6 91°; C3-C5-C6-C7 -127°; C3-C5-C12-C13 148° | 0.01
- 3: C1-O2-C3-O4 2°; O2-C3-C5-C6 79°; C3-C5-C6-C7 37°; C3-C5-C12-C13 -107° | 0.90
- 4: C1-O2-C3-O4 0°; O2-C3-C5-C6 -87°; C3-C5-C6-C7 61°; C3-C5-C12-C13 139° | 1.05
- 5: C1-O2-C3-O4 -2°; O2-C3-C5-C6 157°; C3-C5-C6-C7 69°; C3-C5-C12-C13 40° | 2.53

**CCO[C@@H]1C[C@@H](S[C@@H]2CC[C@H](C)OC2)CN[C@@H]1Nc1ccncn1**

- 1: C1-C2-O3-C4 -85°; C2-O3-C4-C5 -85°; C5-C6-S7-C8 -177°; C6-S7-C8-C9 170°; N16-C17-N18-C19 70°; O3 on C4 axial; S7 on C6 equatorial; N18 on C17 equatorial; S7 on C8 axial; C12 on C11 equatorial | 0.00
- 2: C1-C2-O3-C4 -81°; C2-O3-C4-C5 -94°; C5-C6-S7-C8 53°; C6-S7-C8-C9 -100°; N16-C17-N18-C19 167°; O3 on C4 axial; S7 on C6 equatorial; N18 on C17 equatorial; S7 on C8 axial; C12 on C11 equatorial | 2.96
- 3: C1-C2-O3-C4 -99°; C2-O3-C4-C5 55°; C5-C6-S7-C8 -158°; C6-S7-C8-C9 83°; N16-C17-N18-C19 68°; O3 on C4 axial; S7 on C6 equatorial; N18 on C17 equatorial; S7 on C8 axial; C12 on C11 equatorial | 3.67
- 4: C1-C2-O3-C4 -84°; C2-O3-C4-C5 -95°; C5-C6-S7-C8 -176°; C6-S7-C8-C9 178°; N16-C17-N18-C19 -59°; O3 on C4 axial; S7 on C6 equatorial; N18 on C17 equatorial; S7 on C8 axial; C12 on C11 equatorial | 4.50
- 5: C1-C2-O3-C4 -180°; C2-O3-C4-C5 -81°; C5-C6-S7-C8 43°; C6-S7-C8-C9 -174°; N16-C17-N18-C19 69° | 4.56

**C#CCCSCC=C**

- 1: C2-C3-C4-S5 -179°; C3-C4-S5-C6 -95°; C4-S5-C6-C7 63°; S5-C6-C7-C8 -117° | 0.00
- 2: C2-C3-C4-S5 180°; C3-C4-S5-C6 179°; C4-S5-C6-C7 -67°; S5-C6-C7-C8 114° | 0.05
- 3: C2-C3-C4-S5 -60°; C3-C4-S5-C6 -65°; C4-S5-C6-C7 -60°; S5-C6-C7-C8 117° | 0.09
- 4: C2-C3-C4-S5 65°; C3-C4-S5-C6 168°; C4-S5-C6-C7 -67°; S5-C6-C7-C8 115° | 0.83
- 5: C2-C3-C4-S5 180°; C3-C4-S5-C6 -70°; C4-S5-C6-C7 -164°; S5-C6-C7-C8 -113° | 1.03

**O=C[C@@H]1CCC[C@@H]1C(=O)O**

- 1: O1-C2-C3-C4 102°; C6-C7-C8-O9 -156°; C7-C8-O10-H20 178° | 0.00
- 2: O1-C2-C3-C4 146°; C6-C7-C8-O9 -84°; C7-C8-O10-H20 -178° | 0.02
- 3: O1-C2-C3-C4 142°; C6-C7-C8-O9 -73°; C7-C8-O10-H20 -178° | 0.59
- 4: O1-C2-C3-C4 -1°; C6-C7-C8-O9 -12°; C7-C8-O10-H20 177° | 0.71
- 5: O1-C2-C3-C4 -107°; C6-C7-C8-O9 -14°; C7-C8-O10-H20 178° | 0.80